Calculated positions (Å), relaxed molecules. Atoms in no particular order

atom,x (Å),y (Å),z (Å)
C1,0.926,-0.913,-0.566
Cl2,4.094,2.555,2.015
C3,-2.826,-0.459,-0.721
H4,-1.137,0.843,-0.927
H5,3.264,2.231,-0.161
H6,-4.319,-1.990,-0.506
H7,-0.246,-3.285,-0.242
C8,-0.519,-1.178,-0.546
C9,-2.327,-2.781,-0.346
C10,1.564,0.154,-0.046
H11,-3.545,0.333,-0.878
C12,0.950,1.198,0.757
H13,1.015,3.012,1.798
C14,-0.970,-2.491,-0.370
H15,2.911,3.847,0.463
C16,2.893,2.786,0.692
H17,2.637,0.197,-0.177
H18,1.532,-1.675,-1.040
C19,1.541,2.346,1.127
C20,-1.468,-0.168,-0.737
H21,-2.657,-3.800,-0.197
H22,-0.051,1.006,1.122
C23,-3.261,-1.764,-0.518

SMILES: ClC/C=C\C=C/c1ccccc1


atom,x (Å),y (Å),z (Å)
C1,1.522,-1.607,-1.402
H2,-2.828,-2.361,1.402
H3,2.053,-1.576,-0.461
O4,0.890,2.041,2.284
C5,0.258,0.522,-0.938
C6,-1.676,-1.020,0.230
S7,-1.539,0.510,-0.590
O8,0.581,3.069,0.318
H9,0.132,-0.748,-2.708
H10,1.736,-2.435,-2.061
Cl11,-4.117,-0.375,1.140
C12,0.646,-0.666,-1.758
H13,0.356,1.426,-1.543
C14,0.804,2.066,0.942
C15,-2.745,-1.394,0.932
H16,0.739,2.948,2.583
H17,-0.856,-1.718,0.117
H18,2.131,0.670,0.109
H19,0.852,-0.064,1.071
C20,1.063,0.711,0.337

SMILES: C=C[C@H](CC(=O)O)S/C=C\Cl